Conformers (calculated, gas phase, atoms numbered as in the SMILES, hydrogens last, ±0.4 kJ/mol):

**CN(C)[C@]1(COc2ccccc2)CN[C@@](F)(S)C[C@@H]1Br**

conformer	shape	energy above the lowest (kJ/mol)
1	C1-N2-C4-C5 -61°; N2-C4-C5-O6 79°; C4-C5-O6-C7 -174°; C5-O6-C7-C8 176°; N14-C15-S17-H37 -161°; N2 on C4 equatorial; C5 on C4 axial; F16 on C15 axial; S17 on C15 equatorial; Br20 on C19 axial	0.0
2	C1-N2-C4-C5 -77°; N2-C4-C5-O6 84°; C4-C5-O6-C7 177°; C5-O6-C7-C8 2°; N14-C15-S17-H37 56°; N2 on C4 equatorial; C5 on C4 axial; F16 on C15 axial; S17 on C15 equatorial; Br20 on C19 axial	7.7
3	C1-N2-C4-C5 -76°; N2-C4-C5-O6 -59°; C4-C5-O6-C7 91°; C5-O6-C7-C8 -134°; N14-C15-S17-H37 52°; N2 on C4 equatorial; C5 on C4 axial; F16 on C15 axial; S17 on C15 equatorial; Br20 on C19 axial	15.5
4	C1-N2-C4-C5 -76°; N2-C4-C5-O6 -65°; C4-C5-O6-C7 179°; C5-O6-C7-C8 0°; N14-C15-S17-H37 -85°; N2 on C4 equatorial; C5 on C4 axial; F16 on C15 axial; S17 on C15 equatorial; Br20 on C19 axial	18.7

**CN(C)[C@]1(CS(C)(=O)=O)SCC[C@H]1[N+](=O)[O-]**

conformer	shape	energy above the lowest (kJ/mol)
1	C1-N2-C4-C5 58°; N2-C4-C5-S6 55°; C4-C5-S6-C7 154°; C12-C13-N14-O15 -93°	0.0
2	C1-N2-C4-C5 -170°; N2-C4-C5-S6 60°; C4-C5-S6-C7 -78°; C12-C13-N14-O15 -91°	4.7
3	C1-N2-C4-C5 -43°; N2-C4-C5-S6 -62°; C4-C5-S6-C7 -161°; C12-C13-N14-O15 -150°	8.0
4	C1-N2-C4-C5 63°; N2-C4-C5-S6 40°; C4-C5-S6-C7 34°; C12-C13-N14-O15 -128°	10.4
5	C1-N2-C4-C5 -165°; N2-C4-C5-S6 37°; C4-C5-S6-C7 150°; C12-C13-N14-O15 44°	10.6

**CN(C)[C@]1(Cc2cccc3c[nH]nc23)CCCSC1**

conformer	shape	energy above the lowest (kJ/mol)
1	C1-N2-C4-C5 58°; N2-C4-C5-C6 -176°; C4-C5-C6-C7 -88°; N2 on C4 axial; C5 on C4 equatorial	0.0
2	C1-N2-C4-C5 71°; N2-C4-C5-C6 54°; C4-C5-C6-C7 81°; N2 on C4 equatorial; C5 on C4 axial	5.3
3	C1-N2-C4-C5 72°; N2-C4-C5-C6 -65°; C4-C5-C6-C7 -78°; N2 on C4 axial; C5 on C4 equatorial	6.6
4	C1-N2-C4-C5 -168°; N2-C4-C5-C6 66°; C4-C5-C6-C7 -44°; N2 on C4 equatorial; C5 on C4 axial	12.4
5	C1-N2-C4-C5 79°; N2-C4-C5-C6 64°; C4-C5-C6-C7 -80°; N2 on C4 axial; C5 on C4 equatorial	13.9

**CN(C)C1(Cc2ncccc2/C=N\O)CCCCC1**

conformer	shape	energy above the lowest (kJ/mol)
1	C1-N2-C4-C5 156°; N2-C4-C5-C6 -69°; C4-C5-C6-N7 -95°; C10-C11-C12-N13 -112°; C12-N13-O14-H32 177°; N2 on C4 equatorial; C5 on C4 axial	0.0
2	C1-N2-C4-C5 -148°; N2-C4-C5-C6 -59°; C4-C5-C6-N7 -81°; C10-C11-C12-N13 -40°; C12-N13-O14-H32 -176°; N2 on C4 equatorial; C5 on C4 axial	3.3
3	C1-N2-C4-C5 57°; N2-C4-C5-C6 151°; C4-C5-C6-N7 92°; C10-C11-C12-N13 -48°; C12-N13-O14-H32 -177°; N2 on C4 equatorial; C5 on C4 axial	9.6
4	C1-N2-C4-C5 78°; N2-C4-C5-C6 -58°; C4-C5-C6-N7 -58°; C10-C11-C12-N13 -44°; C12-N13-O14-H32 -176°; N2 on C4 equatorial; C5 on C4 axial	11.0
5	C1-N2-C4-C5 -151°; N2-C4-C5-C6 47°; C4-C5-C6-N7 -90°; C10-C11-C12-N13 -114°; C12-N13-O14-H32 178°; N2 on C4 axial; C5 on C4 equatorial	21.5

**CN(C)[C@]1(Cc2nccnn2)CNC[C@H](C#N)[C@H]2CCC[C@@H]21**

conformer	shape	energy above the lowest (kJ/mol)
1	C1-N2-C4-C5 72°; N2-C4-C5-C6 -166°; C4-C5-C6-N7 -90°	0.0
2	C1-N2-C4-C5 -176°; N2-C4-C5-C6 63°; C4-C5-C6-N7 -83°	4.9
3	C1-N2-C4-C5 66°; N2-C4-C5-C6 163°; C4-C5-C6-N7 -109°; hydrogen bond N13-H···N11 2.19 Å	8.0
4	C1-N2-C4-C5 79°; N2-C4-C5-C6 -54°; C4-C5-C6-N7 105°	10.2
5	C1-N2-C4-C5 -175°; N2-C4-C5-C6 -73°; C4-C5-C6-N7 -63°	13.4

**CN(C)[C@]1(Cc2nccnn2)CNC[C@H](C#N)[C@@H]2CCC[C@H]21**

conformer	shape	energy above the lowest (kJ/mol)
1	C1-N2-C4-C5 168°; N2-C4-C5-C6 -44°; C4-C5-C6-N7 -73°	0.0
2	C1-N2-C4-C5 44°; N2-C4-C5-C6 168°; C4-C5-C6-N7 -101°	2.5
3	C1-N2-C4-C5 -174°; N2-C4-C5-C6 -179°; C4-C5-C6-N7 -98°	8.4
4	C1-N2-C4-C5 44°; N2-C4-C5-C6 -74°; C4-C5-C6-N7 130°	10.2
5	C1-N2-C4-C5 -78°; N2-C4-C5-C6 161°; C4-C5-C6-N7 -126°	10.8